Proton affinities of C1CC2CCC2S1, calculated (isolated molecules, 298.15 K, machine-learned potential, ±0.019 eV)

| ion formed | atom | proton affinity (eV) |
| --- | --- | --- |
| C1CC2CCC2[SH+]1 | S | 8.906 |